Computed bonds broken and formed (gas phase, 298.15 K, bond dissociation enthalpies in kcal/mol, from a machine-learned potential, ±0.5 kcal/mol)

C#Cc1cnccc1F + ammonia, N → aminoacetylene, C#CN + Fc1ccncc1; broken C-C in C#Cc1cnccc1F 141.0, N-H in ammonia, N 107.2; formed C-N in aminoacetylene, C#CN 120.8, C-H in Fc1ccncc1 115.7; ΔH 248.2 - 236.5 = 11.7 kcal/mol

FC1CN1 + methane, C → CC1NC1F + hydrogen, [H][H]; broken C-H in FC1CN1 104.5, C-H in methane, C 104.7; formed C-C in CC1NC1F 96.2, H-H in hydrogen, [H][H] 104.1; ΔH 209.2 - 200.3 = 8.9 kcal/mol